Computed reaction energies (isolated molecules, 298.15 K, ±3 kJ/mol)

reaction: type | ΔH (kJ/mol) | ΔG (kJ/mol)
C#CCC(N)(C#N)CCOC + O → C#CCC(N)(CCOC)C(N)=O: addition of water to the C≡N bond | -81.5 | -30.8
C#CCC(N)(C#N)CCOC + ClCl → C#CCC(N)(C#N)CC(Cl)OC + Cl: chlorination of a saturated carbon | -134.9 | -132.0
C#CCC(N)(C#N)CCOC + C → C#CCC(C)(N)C#N + CCOC: exchange of groups with methane | 14.6 | 3.4
C#CCC(N)(C#N)CCOC + [H][H] → C=CCC(N)(C#N)CCOC: hydrogenation of the C#C bond to C=C | -166.5 | -130.1
C#CCC(N)(C#N)CCOC + ClCl → C#CCC(N)(C#N)C(Cl)COC + Cl: chlorination of a saturated carbon | -112.1 | -108.8
C#CCC(N)(C#N)CCOC + C → C#CCC(N)CCOC + CC#N: exchange of groups with methane | 12.1 | 4.7
N#CCC(O)CO → N#CCC(=O)CO + [H][H]: loss of hydrogen from the alcohol | 75.9 | 37.7
N#CCC(O)CO → N#CCC(O)C=O + [H][H]: loss of hydrogen from the alcohol | 83.5 | 46.8
N#CCC(O)CO → N#CC=CCO + O: loss of water | 51.7 | 3.3
N#CCC(O)CO + O → NC(=O)CC(O)CO: addition of water to the C≡N bond | -85.2 | -36.9
N#CCC(O)CO + ClCl → N#CC(Cl)C(O)CO + Cl: chlorination of a saturated carbon | -99.1 | -96.3
N#CCC(O)CO + C → CC(O)CC#N + CO: exchange of groups with methane | 26.7 | 17.5
N#CCC(O)CO + C → CC#N + CC(O)CO: exchange of groups with methane | 7.6 | 1.7
N#CCC(O)CO + ClCl → N#CCC(O)C(O)Cl + Cl: chlorination of a saturated carbon | -139.2 | -136.0
C=CCc1cc(NC(C)=O)[nH]n1 + O[N+](=O)[O-] → C=CCc1n[nH]c(NC(C)=O)c1[N+](=O)[O-] + O: nitration of the aromatic ring with nitric acid | -143.9 | -134.1
C=CCc1cc(NC(C)=O)[nH]n1 + C → C=CCc1cc(NC=O)[nH]n1 + CC: exchange of groups with methane | 39.0 | 38.3
C=CCc1cc(NC(C)=O)[nH]n1 + Br → CC(=O)Nc1cc(CC(C)Br)n[nH]1: addition of hydrogen bromide to the C=C bond | -84.4 | -36.6
C=CCc1cc(NC(C)=O)[nH]n1 + BrBr → CC(=O)Nc1cc(CC(Br)CBr)n[nH]1: addition of bromine to the C=C bond | -125.5 | -74.6
C=CCc1cc(NC(C)=O)[nH]n1 + O → CC(=O)Nc1cc(CC(C)O)n[nH]1: addition of water to the C=C bond | -60.7 | -10.0
C=CCc1cc(NC(C)=O)[nH]n1 + Br → CC(=O)Nc1cc(CCCBr)n[nH]1: addition of hydrogen bromide to the C=C bond | -77.1 | -28.8
C=CCc1cc(NC(C)=O)[nH]n1 + ClCl → C=CCc1cc(NC(=O)CCl)[nH]n1 + Cl: chlorination of a saturated carbon | -110.1 | -105.3
C=CCc1cc(NC(C)=O)[nH]n1 + [H][H] → CCCc1cc(NC(C)=O)[nH]n1: hydrogenation of the C=C bond | -125.5 | -89.5
NCCOc1cccc(N)c1 + ClCl → Nc1cccc(OCC(N)Cl)c1 + Cl: chlorination of a saturated carbon | -143.2 | -139.0
NCCOc1cccc(N)c1 + ClCl → NCCOc1cccc(N)c1Cl + Cl: chlorination of the aromatic ring | -122.9 | -119.5
NCCOc1cccc(N)c1 + O[N+](=O)[O-] → NCCOc1ccc([N+](=O)[O-])c(N)c1 + O: nitration of the aromatic ring with nitric acid | -140.7 | -133.6
NCCOc1cccc(N)c1 + C → CCOc1cccc(N)c1 + CN: exchange of groups with methane | 20.6 | 11.7
NCCOc1cccc(N)c1 + ClCl → NCCOc1cc(N)ccc1Cl + Cl: chlorination of the aromatic ring | -116.4 | -114.2
NCCOc1cccc(N)c1 + C → CCN + COc1cccc(N)c1: exchange of groups with methane | 26.3 | 17.5
NCCOc1cccc(N)c1 + O[N+](=O)[O-] → NCCOc1cc(N)cc([N+](=O)[O-])c1 + O: nitration of the aromatic ring with nitric acid | -131.6 | -125.6
NCCOc1cccc(N)c1 + ClCl → NCC(Cl)Oc1cccc(N)c1 + Cl: chlorination of a saturated carbon | -136.9 | -132.8